# Computed bond dissociation enthalpies (gas phase, 298.15 K, from a machine-learned potential, ±0.6 kcal/mol)

## Fc1ccc2ccccc2n1

{"bond": "C-F", "radicals_formed": "[F] + [c]1ccc2ccccc2n1", "bond_dissociation_enthalpy_kcal_per_mol": 126.0}
{"bond": "C-H", "radicals_formed": "Fc1[c]cc2ccccc2n1 + [H]", "bond_dissociation_enthalpy_kcal_per_mol": 115.0}
{"bond": "C-H", "radicals_formed": "Fc1c[c]c2ccccc2n1 + [H]", "bond_dissociation_enthalpy_kcal_per_mol": 113.3}
{"bond": "C-H", "radicals_formed": "Fc1ccc2[c]cccc2n1 + [H]", "bond_dissociation_enthalpy_kcal_per_mol": 113.0}
{"bond": "C-H", "radicals_formed": "Fc1ccc2c[c]ccc2n1 + [H]", "bond_dissociation_enthalpy_kcal_per_mol": 113.3}
{"bond": "C-H", "radicals_formed": "Fc1ccc2cc[c]cc2n1 + [H]", "bond_dissociation_enthalpy_kcal_per_mol": 112.9}
{"bond": "C-H", "radicals_formed": "Fc1ccc2ccc[c]c2n1 + [H]", "bond_dissociation_enthalpy_kcal_per_mol": 115.2}

## N#Cc1ccc2ccc(-c3ccccc3)nc2c1

{"bond": "C-C", "radicals_formed": "[C]#N + [c]1ccc2ccc(-c3ccccc3)nc2c1", "bond_dissociation_enthalpy_kcal_per_mol": 133.2}
{"bond": "C-C", "radicals_formed": "N#Cc1ccc2cc[c]nc2c1 + [c]1ccccc1", "bond_dissociation_enthalpy_kcal_per_mol": 114.0}
{"bond": "C-H", "radicals_formed": "N#Cc1[c]cc2ccc(-c3ccccc3)nc2c1 + [H]", "bond_dissociation_enthalpy_kcal_per_mol": 114.9}
{"bond": "C-H", "radicals_formed": "N#Cc1c[c]c2ccc(-c3ccccc3)nc2c1 + [H]", "bond_dissociation_enthalpy_kcal_per_mol": 113.4}
{"bond": "C-H", "radicals_formed": "N#Cc1ccc2[c]cc(-c3ccccc3)nc2c1 + [H]", "bond_dissociation_enthalpy_kcal_per_mol": 112.7}
{"bond": "C-H", "radicals_formed": "N#Cc1ccc2c[c]c(-c3ccccc3)nc2c1 + [H]", "bond_dissociation_enthalpy_kcal_per_mol": 111.7}
{"bond": "C-H", "radicals_formed": "N#Cc1ccc2ccc(-c3[c]cccc3)nc2c1 + [H]", "bond_dissociation_enthalpy_kcal_per_mol": 111.2}
{"bond": "C-H", "radicals_formed": "N#Cc1ccc2ccc(-c3c[c]ccc3)nc2c1 + [H]", "bond_dissociation_enthalpy_kcal_per_mol": 112.7}
{"bond": "C-H", "radicals_formed": "N#Cc1ccc2ccc(-c3cc[c]cc3)nc2c1 + [H]", "bond_dissociation_enthalpy_kcal_per_mol": 113.0}
{"bond": "C-H", "radicals_formed": "N#Cc1[c]c2nc(-c3ccccc3)ccc2cc1 + [H]", "bond_dissociation_enthalpy_kcal_per_mol": 116.7}

## N#Cc1ccc2ccc(Br)cc2n1

{"bond": "C-C", "radicals_formed": "[C]#N + Brc1ccc2cc[c]nc2c1", "bond_dissociation_enthalpy_kcal_per_mol": 124.6}
{"bond": "C-Br", "radicals_formed": "N#Cc1ccc2cc[c]cc2n1 + [Br]", "bond_dissociation_enthalpy_kcal_per_mol": 81.6}
{"bond": "C-H", "radicals_formed": "N#Cc1[c]cc2ccc(Br)cc2n1 + [H]", "bond_dissociation_enthalpy_kcal_per_mol": 115.0}
{"bond": "C-H", "radicals_formed": "N#Cc1c[c]c2ccc(Br)cc2n1 + [H]", "bond_dissociation_enthalpy_kcal_per_mol": 113.4}
{"bond": "C-H", "radicals_formed": "N#Cc1ccc2[c]cc(Br)cc2n1 + [H]", "bond_dissociation_enthalpy_kcal_per_mol": 113.5}
{"bond": "C-H", "radicals_formed": "N#Cc1ccc2c[c]c(Br)cc2n1 + [H]", "bond_dissociation_enthalpy_kcal_per_mol": 114.6}
{"bond": "C-H", "radicals_formed": "N#Cc1ccc2ccc(Br)[c]c2n1 + [H]", "bond_dissociation_enthalpy_kcal_per_mol": 116.7}

## N#Cc1ccc2ccc(Br)nc2c1

{"bond": "C-C", "radicals_formed": "[C]#N + Brc1ccc2cc[c]cc2n1", "bond_dissociation_enthalpy_kcal_per_mol": 132.6}
{"bond": "C-Br", "radicals_formed": "N#Cc1ccc2cc[c]nc2c1 + [Br]", "bond_dissociation_enthalpy_kcal_per_mol": 77.0}
{"bond": "C-H", "radicals_formed": "N#Cc1[c]cc2ccc(Br)nc2c1 + [H]", "bond_dissociation_enthalpy_kcal_per_mol": 115.1}
{"bond": "C-H", "radicals_formed": "N#Cc1c[c]c2ccc(Br)nc2c1 + [H]", "bond_dissociation_enthalpy_kcal_per_mol": 113.7}
{"bond": "C-H", "radicals_formed": "N#Cc1ccc2[c]cc(Br)nc2c1 + [H]", "bond_dissociation_enthalpy_kcal_per_mol": 113.2}
{"bond": "C-H", "radicals_formed": "N#Cc1ccc2c[c]c(Br)nc2c1 + [H]", "bond_dissociation_enthalpy_kcal_per_mol": 114.7}
{"bond": "C-H", "radicals_formed": "N#Cc1[c]c2nc(Br)ccc2cc1 + [H]", "bond_dissociation_enthalpy_kcal_per_mol": 117.1}